## Calculated deprotonation enthalpies of N#CC1CC1O (isolated molecules, 298.15 K, ±1.8 kJ/mol)

ion formed: atom | deprotonation enthalpy (kJ/mol)
- N#C[C-]1CC1O: C | 1534